Calculated acidities of C#CCCC(=S)OC (gas phase, 298.15 K, from a machine-learned potential, ±1.9 kJ/mol):

ion formed	atom	deprotonation enthalpy (kJ/mol)
[C-]#CCCC(=S)OC	C	1573